**Bonds broken and formed, calculated (gas phase, 298.15 K, bond dissociation enthalpies in kJ/mol, from a machine-learned potential, ±2 kJ/mol)**

C#Cn1cnc(CN)n1 + hydrogen fluoride (F) -> NCF + C#Cn1cncn1: ΔH 36 kJ/mol
  broken: C-C in C#Cn1cnc(CN)n1 438, F-H in hydrogen fluoride (F) 570
  formed: C-F in NCF 475, C-H in C#Cn1cncn1 497

C#Cn1cncc1CN + hydrogen bromide (Br) -> NBr + C#Cn1cncc1C: ΔH 78 kJ/mol
  broken: N-C in C#Cn1cncc1CN 299, Br-H in hydrogen bromide (Br) 365
  formed: N-Br in NBr 218, C-H in C#Cn1cncc1C 368